Bond lengths and angles (calculated, isolated molecules, atoms numbered as in the SMILES, hydrogens last):

C=C[C@@H](C)N/C=C/C(N)=O

{"bond": "C1=C2", "length_angstrom": 1.330}
{"bond": "C2-C3", "length_angstrom": 1.504}
{"bond": "C3-C4", "length_angstrom": 1.522}
{"bond": "C3-N5", "length_angstrom": 1.450}
{"bond": "N5-C6", "length_angstrom": 1.358}
{"bond": "C6=C7", "length_angstrom": 1.348}
{"bond": "C7-C8", "length_angstrom": 1.469}
{"bond": "C8-N9", "length_angstrom": 1.372}
{"bond": "C8=O10", "length_angstrom": 1.222}
{"bond": "C1-H11", "length_angstrom": 1.080}
{"bond": "C1-H12", "length_angstrom": 1.083}
{"bond": "C2-H13", "length_angstrom": 1.085}
{"bond": "C3-H14", "length_angstrom": 1.096}
{"bond": "C4-H15", "length_angstrom": 1.091}
{"bond": "C4-H16", "length_angstrom": 1.090}
{"bond": "C4-H17", "length_angstrom": 1.087}
{"bond": "N5-H18", "length_angstrom": 1.003}
{"bond": "C6-H19", "length_angstrom": 1.083}
{"bond": "C7-H20", "length_angstrom": 1.080}
{"bond": "N9-H21", "length_angstrom": 1.004}
{"bond": "N9-H22", "length_angstrom": 1.002}

{"angle": "C1-C2-C3", "value_degrees": 124.0}
{"angle": "C2-C3-C4", "value_degrees": 110.5}
{"angle": "C2-C3-N5", "value_degrees": 111.3}
{"angle": "C4-C3-N5", "value_degrees": 108.6}
{"angle": "C3-N5-C6", "value_degrees": 123.4}
{"angle": "N5-C6-C7", "value_degrees": 127.2}
{"angle": "C6-C7-C8", "value_degrees": 117.8}
{"angle": "C7-C8-N9", "value_degrees": 114.7}
{"angle": "C7-C8-O10", "value_degrees": 124.2}
{"angle": "N9-C8-O10", "value_degrees": 121.0}

C=C[C@@H](C)N/C=C\C(N)=O

{"bond": "C1=C2", "length_angstrom": 1.331}
{"bond": "C2-C3", "length_angstrom": 1.508}
{"bond": "C3-C4", "length_angstrom": 1.524}
{"bond": "C3-N5", "length_angstrom": 1.445}
{"bond": "N5-C6", "length_angstrom": 1.346}
{"bond": "C6=C7", "length_angstrom": 1.360}
{"bond": "C7-C8", "length_angstrom": 1.452}
{"bond": "C8-N9", "length_angstrom": 1.369}
{"bond": "C8=O10", "length_angstrom": 1.234}
{"bond": "C1-H11", "length_angstrom": 1.082}
{"bond": "C1-H12", "length_angstrom": 1.080}
{"bond": "C2-H13", "length_angstrom": 1.085}
{"bond": "C3-H14", "length_angstrom": 1.095}
{"bond": "C4-H15", "length_angstrom": 1.088}
{"bond": "C4-H16", "length_angstrom": 1.089}
{"bond": "C4-H17", "length_angstrom": 1.090}
{"bond": "N5-H18", "length_angstrom": 1.016}
{"bond": "C6-H19", "length_angstrom": 1.084}
{"bond": "C7-H20", "length_angstrom": 1.079}
{"bond": "N9-H21", "length_angstrom": 1.002}
{"bond": "N9-H22", "length_angstrom": 1.004}

{"angle": "C1-C2-C3", "value_degrees": 125.0}
{"angle": "C2-C3-C4", "value_degrees": 110.6}
{"angle": "C2-C3-N5", "value_degrees": 113.1}
{"angle": "C4-C3-N5", "value_degrees": 109.5}
{"angle": "C3-N5-C6", "value_degrees": 122.0}
{"angle": "N5-C6-C7", "value_degrees": 125.9}
{"angle": "C6-C7-C8", "value_degrees": 121.4}
{"angle": "C7-C8-N9", "value_degrees": 116.3}
{"angle": "C7-C8-O10", "value_degrees": 123.6}
{"angle": "N9-C8-O10", "value_degrees": 120.2}